Computed positions (Å) and forces (eV/Å, ±0.009), distorted molecules. Atoms in the order of the SMILES, hydrogens last

## OC[C@@H](O)CB(O)O

Energy above the relaxed shape: 0.238 eV

| atom | x (Å) | y (Å) | z (Å) | Fx (eV/Å) | Fy (eV/Å) | Fz (eV/Å) |
| --- | --- | --- | --- | --- | --- | --- |
| O1 | 1.134 | -2.632 | -0.707 | 0.461 | 0.228 | -0.104 |
| C2 | 0.307 | -1.545 | -1.098 | 1.239 | 0.179 | -1.315 |
| C3 | 0.113 | -0.571 | 0.014 | 1.241 | 0.768 | 0.190 |
| O4 | 1.437 | -0.191 | 0.495 | -0.585 | 0.118 | -0.101 |
| C5 | -0.622 | 0.698 | -0.380 | 0.375 | -0.675 | -1.768 |
| B6 | -0.721 | 1.808 | 0.710 | 0.945 | -0.475 | 0.340 |
| O7 | 0.205 | 1.974 | 1.708 | 0.925 | -1.142 | -0.443 |
| O8 | -1.786 | 2.621 | 0.639 | -0.314 | 1.886 | 1.511 |
| H9 | 0.632 | -3.245 | -0.186 | -0.360 | -0.319 | 0.294 |
| H10 | 0.850 | -1.086 | -1.964 | -0.398 | -0.092 | 0.867 |
| H11 | -0.613 | -1.899 | -1.496 | -1.045 | -0.305 | -0.180 |
| H12 | -0.390 | -1.069 | 0.820 | -0.458 | -0.323 | 0.610 |
| H13 | 1.978 | -0.988 | 0.513 | -0.117 | -0.049 | -0.034 |
| H14 | -0.080 | 1.091 | -1.307 | -0.717 | -0.240 | 1.115 |
| H15 | -1.636 | 0.403 | -0.722 | 0.460 | 0.277 | 0.139 |
| H16 | 0.941 | 1.295 | 1.606 | -1.267 | 1.131 | 0.093 |
| H17 | -1.687 | 3.297 | 1.366 | -0.385 | -0.967 | -1.217 |

Bond to hydrogen, length, relaxed length, force on H away from its neighbour:
O1–H9 0.948 0.959 0.558
C2–H10 1.120 1.090 -0.901
C2–H11 1.063 1.092 1.073
C3–H12 1.073 1.099 0.823
O4–H13 0.963 0.963 -0.026
C5–H14 1.143 1.095 -1.326
C5–H15 1.110 1.092 -0.537
O7–H16 1.007 0.966 -1.699
O8–H17 0.998 0.960 -1.580

## C#CCCC=S

Energy above the relaxed shape: 0.518 eV

| atom | x (Å) | y (Å) | z (Å) | Fx (eV/Å) | Fy (eV/Å) | Fz (eV/Å) |
| --- | --- | --- | --- | --- | --- | --- |
| C1 | -0.998 | -2.260 | 0.605 | 1.310 | 3.715 | 0.572 |
| C2 | -0.606 | -1.097 | 0.786 | -1.402 | -3.565 | -0.128 |
| C3 | -0.249 | 0.262 | 1.024 | 2.718 | 2.597 | -1.496 |
| C4 | -0.037 | 1.067 | -0.361 | 0.210 | -1.517 | -1.002 |
| C5 | 1.059 | 0.350 | -1.266 | -1.695 | 2.893 | 1.798 |
| S6 | 2.333 | 1.131 | -1.837 | 0.433 | -0.040 | -0.212 |
| H7 | -1.285 | -3.257 | 0.510 | -0.238 | -0.799 | -0.169 |
| H8 | 0.744 | 0.423 | 1.528 | -0.902 | -0.754 | -0.129 |
| H9 | -0.938 | 0.863 | 1.569 | -0.887 | -0.066 | 0.587 |
| H10 | 0.244 | 2.137 | -0.284 | -0.217 | -0.753 | 0.431 |
| H11 | -1.015 | 0.975 | -0.900 | 0.775 | 0.206 | 0.231 |
| H12 | 0.819 | -0.640 | -1.464 | -0.104 | -1.914 | -0.483 |

Bond to hydrogen, length, relaxed length, force on H away from its neighbour:
C1–H7 1.042 1.061 0.846
C3–H8 1.125 1.090 -0.962
C3–H9 1.064 1.089 0.837
C4–H10 1.109 1.089 -0.752
C4–H11 1.120 1.093 -0.804
C5–H12 1.038 1.088 1.942

## C=C(CO/C=C\OC)N(C)C

Energy above the relaxed shape: 0.381 eV

| atom | x (Å) | y (Å) | z (Å) | Fx (eV/Å) | Fy (eV/Å) | Fz (eV/Å) |
| --- | --- | --- | --- | --- | --- | --- |
| C1 | 1.008 | 1.122 | -2.301 | 0.024 | -0.029 | -0.014 |
| C2 | -0.109 | 0.652 | -1.711 | 0.035 | -0.030 | 0.032 |
| C3 | -0.259 | -0.835 | -1.526 | 0.241 | 0.097 | 0.005 |
| O4 | -0.176 | -1.266 | -0.167 | -1.971 | -0.758 | -0.111 |
| C5 | 0.966 | -1.124 | 0.468 | 3.377 | 4.079 | -4.427 |
| C6 | 1.347 | -1.599 | 1.597 | 0.070 | -1.471 | 2.627 |
| O7 | 0.498 | -2.423 | 2.269 | -0.048 | -0.444 | 0.723 |
| C8 | 0.894 | -2.662 | 3.607 | -0.095 | -0.016 | -0.089 |
| N9 | -1.182 | 1.443 | -1.325 | -0.040 | 0.007 | 0.010 |
| C10 | -1.949 | 1.060 | -0.149 | 0.007 | -0.026 | 0.011 |
| C11 | -0.993 | 2.870 | -1.442 | 0.025 | 0.013 | -0.012 |
| H12 | 1.746 | 0.421 | -2.661 | -0.010 | 0.014 | 0.020 |
| H13 | 1.195 | 2.170 | -2.467 | -0.006 | 0.005 | -0.004 |
| H14 | -1.239 | -1.165 | -1.865 | 0.003 | -0.021 | 0.055 |
| H15 | 0.505 | -1.340 | -2.118 | 0.000 | -0.001 | 0.039 |
| H16 | 1.743 | -0.422 | -0.095 | -1.556 | -1.507 | 1.280 |
| H17 | 2.313 | -1.401 | 2.042 | -0.061 | 0.074 | -0.203 |
| H18 | 0.203 | -3.394 | 4.013 | 0.015 | 0.005 | 0.025 |
| H19 | 1.910 | -3.060 | 3.649 | 0.008 | -0.013 | 0.009 |
| H20 | 0.842 | -1.746 | 4.198 | 0.006 | 0.014 | 0.021 |
| H21 | -1.406 | 1.256 | 0.782 | -0.001 | 0.003 | 0.002 |
| H22 | -2.196 | 0.004 | -0.173 | -0.004 | 0.017 | -0.003 |
| H23 | -2.874 | 1.634 | -0.143 | 0.001 | -0.003 | -0.002 |
| H24 | -0.739 | 3.129 | -2.468 | -0.005 | 0.001 | -0.001 |
| H25 | -0.196 | 3.243 | -0.785 | -0.013 | -0.009 | -0.002 |
| H26 | -1.922 | 3.370 | -1.181 | -0.006 | 0.003 | 0.006 |

Bond to hydrogen, length, relaxed length, force on H away from its neighbour:
C1–H12 1.080 1.080 -0.023
C1–H13 1.077 1.077 0.004
C3–H14 1.088 1.088 -0.013
C3–H15 1.090 1.090 -0.021
C5–H16 1.189 1.081 -2.513
C6–H17 1.082 1.082 -0.124
C8–H18 1.085 1.085 -0.004
C8–H19 1.092 1.092 0.013
C8–H20 1.091 1.091 0.023
C10–H21 1.095 1.095 0.002
C10–H22 1.085 1.085 -0.016
C10–H23 1.089 1.089 -0.002
C11–H24 1.088 1.088 0.000
C11–H25 1.098 1.098 -0.014
C11–H26 1.087 1.087 0.008

## FC(F)(F)O[C@@H]([SiH3])c1ccccc1

Energy above the relaxed shape: 6.561 eV

| atom | x (Å) | y (Å) | z (Å) | Fx (eV/Å) | Fy (eV/Å) | Fz (eV/Å) |
| --- | --- | --- | --- | --- | --- | --- |
| F1 | 3.563 | 0.828 | 1.266 | 7.912 | 8.731 | 3.582 |
| C2 | 2.873 | -0.003 | 0.895 | -12.560 | -4.786 | -5.141 |
| F3 | 3.148 | -1.155 | 1.180 | 3.801 | -6.890 | 2.651 |
| F4 | 2.718 | -0.088 | -0.447 | 0.744 | 1.414 | -1.579 |
| O5 | 1.576 | 0.175 | 1.409 | -0.585 | 1.591 | 0.028 |
| C6 | 0.506 | -0.665 | 0.883 | -1.483 | 3.818 | 2.853 |
| Si7 | -0.802 | -0.676 | 2.436 | 4.739 | -3.335 | -1.708 |
| C8 | -0.216 | -0.149 | -0.306 | 6.229 | 9.684 | 10.019 |
| C9 | -0.423 | 1.323 | -0.322 | 0.947 | -5.471 | -0.572 |
| C10 | -1.020 | 1.740 | -1.382 | -5.538 | 6.805 | -6.731 |
| C11 | -1.762 | 1.067 | -2.486 | 6.120 | -7.839 | 7.787 |
| C12 | -1.487 | -0.388 | -2.278 | -2.064 | 1.173 | -0.050 |
| C13 | -0.812 | -0.865 | -1.042 | -6.427 | -10.328 | -12.054 |
| H14 | 0.887 | -1.575 | 0.759 | 1.261 | -3.925 | -0.658 |
| H15 | -0.041 | -1.256 | 3.555 | -0.024 | -0.272 | 0.104 |
| H16 | -1.047 | 0.528 | 2.860 | -1.481 | 4.433 | 1.025 |
| H17 | -1.718 | -1.586 | 1.988 | -2.221 | -1.256 | -0.583 |
| H18 | 0.136 | 1.906 | 0.270 | 1.542 | 2.046 | 2.261 |
| H19 | -1.248 | 2.911 | -1.618 | 1.192 | -2.323 | 1.342 |
| H20 | -2.272 | 1.236 | -3.291 | -2.658 | 2.410 | -4.241 |
| H21 | -1.942 | -1.238 | -2.933 | 0.870 | 1.871 | 0.990 |
| H22 | -0.658 | -2.041 | -1.111 | -0.315 | 2.451 | 0.674 |

Bond to hydrogen, length, relaxed length, force on H away from its neighbour:
C6–H14 0.994 1.092 4.157
Si7–H15 1.472 1.474 0.174
Si7–H16 1.300 1.473 4.720
Si7–H17 1.367 1.474 2.516
C9–H18 1.001 1.081 3.389
C10–H19 1.216 1.081 -2.721
C11–H20 0.968 1.080 5.349
C12–H21 1.166 1.080 -2.260
C13–H22 1.188 1.083 -2.506